# Enthalpies of homolysis (calculated, isolated molecules, 298.15 K, some bonds left out, ±0.019 eV)

## NNC1CCC1

bond: radicals formed, enthalpy of homolysis (eV)
C-H: NNC1[CH]CC1 + hydrogen atom ([H]), 4.343
C-H: NNC1C[CH]C1 + hydrogen atom ([H]), 4.324
C-H: NN[C]1CCC1 + hydrogen atom ([H]), 4.010
N-H: [NH]NC1CCC1 + hydrogen atom ([H]), 3.486
N-H: N[N]C1CCC1 + hydrogen atom ([H]), 3.431
C-N: [NH]N + [CH]1CCC1, 2.999
N-N: amino radical ([NH2]) + [NH]C1CCC1, 2.760

## NNC1CCC1O

C-H: NNC1[CH]CC1O + hydrogen atom ([H]), 4.350
C-H: NNC1C[CH]C1O + hydrogen atom ([H]), 4.345
C-O: NNC1[CH]CC1 + hydroxyl radical ([OH]), 4.290
C-H: NNC1CC[C]1O + hydrogen atom ([H]), 4.139
C-H: NN[C]1CCC1O + hydrogen atom ([H]), 4.031
N-H: [NH]NC1CCC1O + hydrogen atom ([H]), 3.500
N-H: N[N]C1CCC1O + hydrogen atom ([H]), 3.431
C-N: [NH]N + OC1[CH]CC1, 3.073
N-N: amino radical ([NH2]) + [NH]C1CCC1O, 2.777